# Spiral cut from lithium fluoride, Li23F23, calculated

Root-mean-square spreads of the atoms along three axes (Å): as cut 4.0 × 3.6 × 2.6, relaxed 2.9 × 2.1 × 1.5

Energy released: 32.7 eV, ±2%

As cut (Å):
Li -5.87 0.01 1.99
F -5.86 -0.01 3.94
F -5.83 1.94 1.95
Li -5.88 1.97 3.90
Li -3.92 -1.98 1.96
F -3.93 -1.97 3.90
F -3.89 -0.00 1.99
Li -3.87 0.01 3.94
Li -3.93 1.97 1.96
F -3.89 1.93 3.95
F -3.91 3.94 1.97
Li -3.94 3.94 7.86
Li -3.91 5.87 1.96
F -3.94 5.83 7.85
F -1.97 -3.88 3.95
Li -1.95 3.91 1.98
F -1.95 3.91 7.87
F -1.94 5.88 1.94
Li -1.93 5.89 7.82
F 0.00 -5.86 3.91
Li 0.02 -3.93 3.93
F -0.01 5.90 0.01
Li 0.02 5.88 1.97
F -0.02 5.90 7.88
F 1.96 -3.90 3.89
Li 1.93 -3.91 5.89
Li 1.95 5.90 0.02
F 1.96 5.87 1.99
Li 1.93 5.92 7.84
Li 3.92 -3.91 3.93
F 3.93 -3.89 5.89
Li 3.93 -1.96 5.85
Li 3.92 3.92 -0.01
F 3.88 3.94 5.91
Li 3.92 3.92 7.86
F 3.93 5.86 -0.02
Li 3.95 5.89 1.94
Li 3.92 5.90 5.86
F 3.90 5.92 7.83
F 5.88 -1.93 5.90
F 5.86 -0.05 -0.02
Li 5.85 0.02 5.88
Li 5.87 1.96 -0.03
F 5.88 1.97 5.88
F 5.91 3.93 -0.00
Li 5.89 3.90 5.88

Relaxed (Å):
Li (-4.19, -0.02, 4.54); F (-3.77, -0.23, 6.27); F (-5.09, 1.54, 4.70); Li (-4.53, 1.38, 6.40); Li (-0.95, 0.22, 3.69); F (-0.49, -0.07, 5.45); F (-2.63, 0.72, 4.00); Li (-2.13, 0.58, 5.93); Li (-3.45, 2.33, 4.33); F (-3.04, 2.37, 6.26); F (-2.33, 3.65, 3.78); Li (-2.02, 3.83, 6.18); Li (-2.50, 5.40, 4.06); F (-2.09, 5.59, 5.78); F (0.30, 1.70, 3.21); Li (-0.57, 3.10, 4.10); F (-0.38, 3.22, 5.90); F (-1.17, 6.33, 3.32); Li (-0.54, 6.23, 5.09); F (-0.48, -0.80, 2.27); Li (0.64, 0.50, 1.79); F (0.12, 4.18, 0.78); Li (-0.34, 5.25, 2.18); F (1.07, 5.76, 5.71); F (2.22, -0.47, 2.06); Li (0.93, -1.77, 2.63); Li (0.45, 2.92, -0.30); F (0.70, 4.33, 3.32); Li (1.08, 4.05, 6.38); Li (3.03, -1.02, 3.67); F (1.62, -2.01, 4.22); Li (1.16, -0.68, 5.34); Li (3.01, 1.05, 1.36); F (2.84, 2.55, 2.63); Li (2.04, 2.00, 4.30); F (1.32, 1.69, 0.54); Li (1.16, 3.05, 2.08); Li (1.96, 4.85, 4.47); F (2.42, 3.40, 5.38); F (2.65, 0.40, 4.96); F (4.80, -0.88, 3.85); Li (4.47, 0.54, 4.95); Li (5.59, 0.28, 2.79); F (5.47, 1.68, 4.01); F (4.81, 1.16, 1.45); Li (4.61, 2.46, 2.69)

---

# Starfish cut from magnesium oxide, Mg21O21

Root-mean-square spreads of the atoms along three axes (Å): as cut 3.7 × 3.4 × 1.1, relaxed 4.1 × 1.7 × 1.3

Energy released: 52.6 eV, ±2%

As cut (Å):
Mg (-6.24, 0.01, -2.05); O (-6.26, -0.03, -0.04); O (-4.17, -0.03, -2.08); Mg (-4.16, 0.00, -0.02); Mg (-2.09, -8.35, -2.09); O (-2.06, -8.29, -0.03); O (-2.04, -6.23, -2.11); Mg (-2.07, -6.24, 0.00); O (-2.09, -4.12, -0.02); O (-2.06, -2.07, -2.11); Mg (-2.06, -2.12, -0.00); Mg (-2.07, 0.01, -2.08); O (-2.07, -0.02, -0.00); Mg (-2.09, 4.15, -2.09); O (-2.04, 4.16, -0.02); O (-2.10, 6.22, -2.09); Mg (-2.09, 6.24, -0.03); O (-0.02, -4.15, -2.08); Mg (-0.01, -4.16, 0.01); Mg (-0.02, -2.04, -2.13); O (0.01, -2.07, 0.02); O (0.05, 0.00, -2.09); Mg (-0.02, 0.01, 0.03); O (-0.01, 0.01, 2.06); Mg (-0.02, 2.07, -2.09); O (0.02, 2.07, -0.02); Mg (-0.01, 4.15, -0.01); O (2.06, -2.08, -2.06); Mg (2.10, -2.10, -0.03); Mg (2.11, 0.01, -2.06); O (2.08, -0.02, 0.01); Mg (2.08, 2.04, 0.02); O (4.17, -4.16, -2.07); Mg (4.17, -4.17, -0.01); O (4.16, -2.08, 0.01); O (4.17, 2.14, -0.04); Mg (6.22, -6.28, 0.01); Mg (6.25, -4.17, -2.07); O (6.27, -4.13, -0.02); Mg (6.25, 2.07, 0.00); Mg (6.24, 4.18, -2.11); O (6.22, 4.17, -0.04)

Relaxed (Å):
Mg -3.05 2.60 -1.73
O -3.32 2.33 0.16
O -1.85 1.18 -2.06
Mg -1.96 0.98 0.08
Mg -1.44 -5.75 -0.59
O -1.05 -7.68 -0.62
O -0.50 -5.72 -2.23
Mg 0.55 -7.20 -1.66
O -0.99 -4.47 0.64
O -0.09 -2.49 -1.95
Mg -0.81 -2.68 -0.11
Mg -1.01 -0.69 -2.09
O -1.45 -0.87 -0.13
Mg -0.50 4.63 -1.26
O -0.93 4.61 1.04
O -2.34 4.35 -1.54
Mg -2.63 4.07 0.38
O 2.37 -7.08 -1.50
Mg 0.76 -4.19 1.37
Mg 0.48 -4.15 -2.77
O 0.69 -2.31 1.22
O 0.52 0.11 -3.03
Mg 0.23 -0.48 0.93
O -0.25 1.42 1.03
Mg -0.11 1.80 -2.67
O 0.80 3.08 -1.60
Mg 0.23 3.19 1.58
O 3.07 -2.19 -1.66
Mg 2.39 -2.34 0.14
Mg 1.66 -1.01 -2.05
O 1.78 -0.23 -0.23
Mg 1.48 1.66 -0.14
O 2.16 -4.59 -3.57
Mg 3.59 -3.63 -2.65
O 2.48 -4.37 0.61
O 2.02 3.21 0.90
Mg 3.32 -5.66 -0.48
Mg 3.10 -6.15 -3.00
O 4.41 -5.21 -1.99
Mg 1.98 4.35 -0.58
Mg 0.06 6.32 0.95
O 0.88 5.86 -0.71

---

# Windmill cut from gold, Au34

Root-mean-square spreads of the atoms along three axes (Å): as cut 5.2 × 3.7 × 1.1, relaxed 3.8 × 2.1 × 1.7

Energy released: 22.9 eV, error not measured